Bond dissociation enthalpies (calculated, isolated molecules, 298.15 K, ±0.5 kcal/mol)

Cc1cocc1C(C)C

| bond | radicals formed | bond dissociation enthalpy (kcal/mol) |
| --- | --- | --- |
| C-H | Cc1[c]occ1C(C)C + [H] | 119.3 |
| C-H | Cc1co[c]c1C(C)C + [H] | 119.2 |
| C-C | [CH3] + CC(C)c1[c]coc1 | 109.1 |
| C-C | Cc1[c]coc1 + C[CH]C | 107.0 |
| C-H | [CH2]C(C)c1cocc1C + [H] | 101.2 |
| C-H | [CH2]c1cocc1C(C)C + [H] | 89.4 |
| C-H | C[C](C)c1cocc1C + [H] | 87.8 |
| C-C | C[CH]c1cocc1C + [CH3] | 76.2 |

Cc1cocc1C(N)=O

| bond | radicals formed | bond dissociation enthalpy (kcal/mol) |
| --- | --- | --- |
| C-H | Cc1[c]occ1C(N)=O + [H] | 120.4 |
| C-H | Cc1co[c]c1C(N)=O + [H] | 118.5 |
| C-C | [CH3] + NC(=O)c1[c]coc1 | 110.3 |
| N-H | Cc1cocc1C([NH])=O + [H] | 109.9 |
| C-C | Cc1[c]coc1 + N[C]=O | 107.9 |
| C-N | Cc1cocc1[C]=O + [NH2] | 97.1 |
| C-H | [CH2]c1cocc1C(N)=O + [H] | 91.5 |

Cc1cocc1C1CC1

| bond | radicals formed | bond dissociation enthalpy (kcal/mol) |
| --- | --- | --- |
| C-H | Cc1co[c]c1C1CC1 + [H] | 119.4 |
| C-H | Cc1[c]occ1C1CC1 + [H] | 119.4 |
| C-C | Cc1[c]coc1 + [CH]1CC1 | 119.2 |
| C-C | [CH3] + [c]1cocc1C1CC1 | 110.2 |
| C-H | Cc1cocc1C1[CH]C1 + [H] | 108.9 |
| C-H | Cc1cocc1[C]1CC1 + [H] | 98.4 |
| C-H | [CH2]c1cocc1C1CC1 + [H] | 90.4 |

Cc1cocc1CO

| bond | radicals formed | bond dissociation enthalpy (kcal/mol) |
| --- | --- | --- |
| C-H | Cc1[c]occ1CO + [H] | 119.7 |
| C-H | Cc1co[c]c1CO + [H] | 119.4 |
| C-C | [CH3] + OCc1[c]coc1 | 111.5 |
| C-C | Cc1[c]coc1 + [CH2]O | 106.7 |
| O-H | Cc1cocc1C[O] + [H] | 106.3 |
| C-H | [CH2]c1cocc1CO + [H] | 90.8 |
| C-H | Cc1cocc1[CH]O + [H] | 85.7 |
| C-O | [CH2]c1cocc1C + [OH] | 82.3 |

Cc1cocc1N

| bond | radicals formed | bond dissociation enthalpy (kcal/mol) |
| --- | --- | --- |
| C-H | Cc1co[c]c1N + [H] | 120.1 |
| C-H | Cc1[c]occ1N + [H] | 119.3 |
| C-C | [CH3] + Nc1[c]coc1 | 111.0 |
| C-N | Cc1[c]coc1 + [NH2] | 107.0 |
| C-H | [CH2]c1cocc1N + [H] | 90.3 |
| N-H | Cc1cocc1[NH] + [H] | 86.3 |

Cc1cocc1N(C)C

| bond | radicals formed | bond dissociation enthalpy (kcal/mol) |
| --- | --- | --- |
| C-H | Cc1[c]occ1N(C)C + [H] | 119.1 |
| C-H | Cc1co[c]c1N(C)C + [H] | 118.9 |
| C-C | [CH3] + CN(C)c1[c]coc1 | 109.5 |
| C-N | Cc1[c]coc1 + C[N]C | 99.5 |
| C-H | [CH2]N(C)c1cocc1C + [H] | 92.6 |
| C-H | [CH2]c1cocc1N(C)C + [H] | 90.4 |
| C-N | C[N]c1cocc1C + [CH3] | 67.0 |

Clc1ccoc1

| bond | radicals formed | bond dissociation enthalpy (kcal/mol) |
| --- | --- | --- |
| C-H | Clc1[c]occ1 + [H] | 121.7 |
| C-H | Clc1[c]coc1 + [H] | 121.4 |
| C-H | Clc1c[c]oc1 + [H] | 120.0 |
| C-Cl | [Cl] + [c]1ccoc1 | 100.6 |

Clc1cocc1-c1ccccc1

| bond | radicals formed | bond dissociation enthalpy (kcal/mol) |
| --- | --- | --- |
| C-C | Clc1[c]coc1 + [c]1ccccc1 | 126.1 |
| C-H | Clc1[c]occ1-c1ccccc1 + [H] | 121.4 |
| C-H | Clc1co[c]c1-c1ccccc1 + [H] | 120.0 |
| C-H | Clc1cocc1-c1cc[c]cc1 + [H] | 113.0 |
| C-H | Clc1cocc1-c1[c]cccc1 + [H] | 112.9 |
| C-H | Clc1cocc1-c1c[c]ccc1 + [H] | 112.7 |
| C-Cl | [Cl] + [c]1cocc1-c1ccccc1 | 100.2 |